Vibrations (calculated, isolated molecules, harmonic)

**CN[C@]1(S(C)(=O)=O)CC[C@H](NC(=O)c2cnccn2)CC1, C13H20N4O3S**

Frequencies (harmonic, cm-1): 23, 26, 40, 47, 74, 94, 124, 146, 156, 173, 191, 207, 223, 233, 245, 267, 305, 316, 327, 342, 363, 383, 398, 409, 436, 454, 473, 497, 501, 521, 540, 565, 598, 624, 666, 702, 734, 742, 770, 788, 791, 842, 873, 880, 906, 933, 963, 969, 974, 981, 991, 999, 1004, 1038, 1050, 1065, 1073, 1094, 1136, 1156, 1161, 1168, 1174, 1183, 1192, 1200, 1204, 1217, 1272, 1291, 1297, 1315, 1321, 1338, 1346, 1360, 1368, 1377, 1388, 1403, 1415, 1434, 1452, 1460, 1470, 1484, 1489, 1493, 1503, 1503, 1505, 1516, 1540, 1563, 1579, 1627, 1740, 3011, 3014, 3020, 3051, 3068, 3069, 3076, 3086, 3095, 3102, 3122, 3129, 3156, 3169, 3181, 3198, 3199, 3214, 3546, 3603
Zero-point energy: 890.6 kJ/mol
Entropy at 298.15 K (vibrations below 60 cm^-1 counted as 60): 608.4 J/(mol K)
Rotational constants (GHz): 0.688, 0.136, 0.124

**C[S@@](=O)CC(=O)O/N=C\[N+](=O)[O-], C4H6N2O5S**

Frequencies (harmonic, cm-1): 19, 33, 46, 54, 97, 144, 172, 214, 246, 267, 310, 332, 404, 408, 484, 555, 594, 661, 685, 704, 776, 810, 851, 869, 923, 959, 983, 995, 1028, 1093, 1144, 1201, 1270, 1312, 1342, 1390, 1451, 1458, 1471, 1614, 1682, 1845, 3048, 3094, 3154, 3166, 3168, 3255
Zero-point energy: 309.7 kJ/mol
Entropy at 298.15 K (vibrations below 60 cm^-1 counted as 60): 476.1 J/(mol K)
Rotational constants (GHz): 1.615, 0.437, 0.394

**C#CCCC(=O)NCC(=O)OC, C8H11NO3**

Frequencies (harmonic, cm-1): 12, 41, 48, 70, 100, 144, 154, 173, 181, 245, 273, 288, 335, 370, 478, 495, 547, 592, 617, 642, 655, 692, 728, 852, 885, 943, 1003, 1023, 1026, 1032, 1056, 1156, 1186, 1200, 1220, 1243, 1249, 1254, 1281, 1363, 1372, 1421, 1479, 1482, 1485, 1498, 1498, 1508, 1555, 1740, 1797, 2176, 3058, 3060, 3063, 3070, 3092, 3108, 3118, 3154, 3187, 3465, 3629
Zero-point energy: 483.7 kJ/mol
Entropy at 298.15 K (vibrations below 60 cm^-1 counted as 60): 487.2 J/(mol K)
Rotational constants (GHz): 1.850, 0.400, 0.366

**CCOC(F)(F)[C@@]1(/C=N/O)CCCCC[C@@H]1SC, C12H21F2NO2S**

Frequencies (harmonic, cm-1): 23, 39, 52, 59, 84, 94, 100, 133, 163, 173, 183, 189, 206, 227, 253, 264, 276, 285, 320, 330, 338, 355, 379, 381, 410, 415, 435, 482, 512, 568, 588, 630, 696, 731, 770, 781, 818, 825, 850, 862, 884, 910, 931, 964, 975, 983, 985, 990, 1012, 1043, 1057, 1080, 1097, 1118, 1124, 1131, 1145, 1173, 1190, 1197, 1230, 1233, 1256, 1280, 1292, 1298, 1315, 1315, 1340, 1354, 1365, 1376, 1385, 1397, 1403, 1408, 1410, 1439, 1442, 1474, 1490, 1493, 1495, 1496, 1496, 1507, 1511, 1515, 1537, 1695, 3016, 3017, 3036, 3044, 3052, 3052, 3063, 3068, 3068, 3072, 3075, 3092, 3102, 3115, 3118, 3134, 3140, 3142, 3146, 3148, 3841
Zero-point energy: 861.7 kJ/mol
Entropy at 298.15 K (vibrations below 60 cm^-1 counted as 60): 602.2 J/(mol K)
Rotational constants (GHz): 0.436, 0.320, 0.284

**CCOC(F)(F)[C@@]1(/C=N/O)CCCCC[C@H]1SC, C12H21F2NO2S**

Frequencies (harmonic, cm-1): 30, 48, 62, 73, 91, 106, 112, 124, 147, 159, 177, 198, 211, 234, 247, 249, 259, 283, 308, 341, 348, 360, 375, 399, 405, 412, 441, 459, 532, 559, 593, 668, 712, 731, 747, 791, 810, 824, 836, 864, 891, 899, 946, 959, 963, 979, 985, 997, 1002, 1036, 1058, 1079, 1104, 1116, 1124, 1127, 1155, 1186, 1195, 1206, 1220, 1242, 1275, 1282, 1292, 1298, 1311, 1315, 1343, 1350, 1359, 1379, 1396, 1406, 1408, 1410, 1417, 1438, 1441, 1476, 1483, 1490, 1491, 1495, 1496, 1502, 1511, 1511, 1537, 1701, 3023, 3028, 3030, 3037, 3047, 3051, 3065, 3065, 3068, 3072, 3077, 3080, 3087, 3112, 3124, 3124, 3134, 3135, 3141, 3152, 3841
Zero-point energy: 861.9 kJ/mol
Entropy at 298.15 K (vibrations below 60 cm^-1 counted as 60): 599.6 J/(mol K)
Rotational constants (GHz): 0.461, 0.352, 0.260

**CCOC(F)(F)[C@@]1(/C=N\O)CCCCC[C@H]1SC, C12H21F2NO2S**

Frequencies (harmonic, cm-1): 24, 40, 60, 72, 85, 104, 110, 124, 167, 173, 191, 206, 214, 241, 253, 256, 270, 295, 303, 316, 341, 354, 371, 404, 419, 453, 466, 485, 553, 576, 595, 626, 737, 746, 759, 797, 824, 827, 839, 850, 869, 900, 910, 916, 943, 972, 977, 991, 1008, 1036, 1054, 1081, 1097, 1102, 1123, 1132, 1150, 1155, 1187, 1202, 1230, 1232, 1262, 1270, 1306, 1314, 1319, 1341, 1356, 1361, 1363, 1382, 1388, 1391, 1401, 1406, 1410, 1419, 1442, 1474, 1486, 1488, 1490, 1494, 1495, 1504, 1505, 1510, 1535, 1713, 3007, 3016, 3034, 3039, 3052, 3053, 3063, 3063, 3066, 3067, 3068, 3098, 3111, 3116, 3118, 3132, 3134, 3141, 3142, 3199, 3838
Zero-point energy: 862.3 kJ/mol
Entropy at 298.15 K (vibrations below 60 cm^-1 counted as 60): 596.3 J/(mol K)
Rotational constants (GHz): 0.444, 0.327, 0.314